# Isomers, calculated (gas phase, 298.15 K, machine-learned potential, ±1.9 kJ/mol)

## C17H26FN3O2S

isomer: relative enthalpy (kJ/mol)
- CN[C@]1(/N=N/c2c(CO)cccc2[C@@H](C)OC)[C@@H](F)CCC[C@@H]1S: 0.0
- CN[C@]1(/N=N/c2c(CO)cccc2[C@H](C)OC)[C@@H](F)CCC[C@@H]1S: 2.4
- CN[C@]1(/N=N/c2c(CO)cccc2[C@@H](C)OC)[C@H](F)CCC[C@H]1S: 2.5
- CN[C@]1(/N=N/c2c(CO)cccc2[C@H](C)OC)[C@H](F)CCC[C@H]1S: 7.3

## C4H4F3N3O2S

- O=S(=O)(CC(F)(F)F)c1ncn[nH]1: 0.0
- NS(=O)(=O)c1cnc(F)n1C(F)F: 5.7
- CS(=O)(=O)c1n[nH]c(C(F)(F)F)n1: 9.9
- CS(=O)(=O)c1n[nH]nc1C(F)(F)F: 58.7